# Calculated tautomeric equilibria (isolated molecules, 298.15 K, ±3 kJ/mol)

tautomer A: tautomer B | ΔH (A to B) (kJ/mol) | ΔG (A to B) (kJ/mol)
CCc1ccc2cccc(C(=O)OC)c2c1: CC=c1ccc2c(c1)C(C(=O)OC)C=CC=2 | 164.3 | 161.5
CCc1ccc2cccc(C(=O)OC)c2c1: CC=c1ccc2cccc(=C(O)OC)c2c1 | 221.6 | 218.7
CCc1ccc2cccc(C(C)=O)c2c1: CC=c1ccc2cccc(=C(C)O)c2c1 | 159.2 | 156.3
CCc1ccc2cccc(C(C)=O)c2c1: C=C(O)c1cccc2ccc(CC)cc12 | 47.0 | 47.2
CCc1ccc2cccc(C(C)=O)c2c1: C=C(O)C1C=CC=c2ccc(=CC)cc21 | 206.0 | 203.8
CCc1ccc2cccc(C(C)=O)c2c1: CC=c1ccc2c(c1)C(C(C)=O)C=CC=2 | 152.8 | 149.0